Heats of reaction (computed, gas phase, 298.15 K, ±4 kJ/mol):

| reaction | type | reaction enthalpy (kJ/mol) | ΔG (kJ/mol) |
| --- | --- | --- | --- |
| O=C(NCCO)C(CO)CCc1ccccc1 → C=CNC(=O)C(CO)CCc1ccccc1 + water, O | loss of water | 24 | -20 |
| CC(=O)NC1CC(F)CCC1C(C)C + methane, C → CC(=O)NC1CC(F)CCC1C + propane, CCC | exchange of groups with methane | 11 | 2 |